Calculated tautomers (isolated molecules, 298.15 K, from a machine-learned potential, ±1.5 kJ/mol)

tautomer A: tautomer B; ΔH (A to B) (kJ/mol); ΔG (A to B) (kJ/mol)
CC(=O)OCNCO: C=C(O)OCNCO; 112; 117